Computed molecules in contact (gas phase, best geometry found, against the relaxed molecules far apart, ±0.004 eV):

pair	energy gained on contact (eV)	closest contact
CBF with S	0.126	F···H 2.97 Å
CC#CCP with CN	0.177	H···N 2.61 Å
C=C[C@@H]1CS1 with Fc1ccccc1	0.184	H···C 2.72 Å
C[C@@H]1COC1=O with CCl	0.219	O···H 2.53 Å

10
CBF and S, energy gained on contact 0.126 eV
C 0.940 1.188 0.016
B -0.090 0.359 0.837
F 0.346 -0.561 1.694
H 1.170 2.096 0.583
H 0.539 1.511 -0.943
H 1.877 0.657 -0.141
H -1.265 0.569 0.844
S -0.637 -1.860 -1.260
H -0.986 -2.486 -0.132
H -1.894 -1.472 -1.498

19
CC#CCP and CN, energy gained on contact 0.177 eV
C 0.235 0.669 -2.788
C 0.433 -0.179 -1.616
C 0.604 -0.878 -0.646
C 0.765 -1.720 0.530
P -0.611 -2.941 0.812
H -0.743 0.494 -3.233
H 0.303 1.722 -2.520
H 0.992 0.465 -3.544
H 0.805 -1.102 1.428
H 1.694 -2.289 0.473
H -0.699 -3.408 -0.518
H -1.675 -2.027 0.652
C 0.178 1.913 1.603
N -0.862 0.889 1.685
H 1.025 1.510 1.051
H -0.133 2.840 1.112
H 0.520 2.159 2.606
H -1.156 0.629 0.752
H -1.676 1.254 2.160

23
C=C[C@@H]1CS1 and Fc1ccccc1, energy gained on contact 0.184 eV
C -2.093 1.207 -1.618
C -1.530 0.111 -2.129
C -0.461 -0.633 -1.445
C 0.552 -1.373 -2.231
S -0.628 -2.456 -1.389
H -2.871 1.734 -2.149
H -1.787 1.599 -0.656
H -1.851 -0.281 -3.087
H -0.125 -0.214 -0.506
H 1.560 -1.401 -1.843
H 0.465 -1.350 -3.309
F -0.739 2.492 1.878
C 0.002 1.373 1.796
C 1.294 1.465 1.314
C 2.047 0.298 1.219
C 1.504 -0.924 1.599
C 0.201 -0.984 2.082
C -0.565 0.172 2.185
H 1.690 2.426 1.022
H 3.059 0.349 0.844
H 2.089 -1.828 1.512
H -0.229 -1.935 2.363
H -1.582 0.152 2.548